Computed positions (pm), a relaxed molecule. Atoms in no particular order

16
C4H5BO6
O -46.0 -289.0 -160.6
H -173.6 137.1 253.9
O -119.1 -76.9 -162.4
B -42.4 203.2 131.2
C 92.1 17.8 -20.1
H 88.9 279.1 14.5
C 96.6 -124.6 -69.1
O -60.5 -43.2 149.4
O -138.3 221.4 224.2
C -34.8 -158.1 -134.6
O 165.0 105.1 -62.3
C -8.6 50.1 90.5
H 177.1 -135.5 -141.5
H 113.3 -193.1 13.8
H -131.5 -301.6 -203.7
O 21.5 308.2 76.8

Bonds of each atom but hydrogen, with their lengths:
O1: C10 133.9, H15 96.6
O3: C10 120.3
B4: O9 134.8, C12 162.0, O16 134.4
C5: C7 150.7, O11 121.3, C12 153.0
C7: C5 150.7, C10 150.6, H13 108.8, H14 108.8
O8: C12 121.9
O9: H2 96.1, B4 134.8
C10: O1 133.9, O3 120.3, C7 150.6
O11: C5 121.3
C12: B4 162.0, C5 153.0, O8 121.9
O16: B4 134.4, H6 96.3

Double bonds: O3=C10, C5=O11, O8=C12

SMILES: O=C(O)CC(=O)C(=O)B(O)O

Atoms in the order of the SMILES: O3, C10, O1, C7, C5, O11, C12, O8, B4, O9, O16